Calculated conformers (gas phase, atoms numbered as in the SMILES, hydrogens last, ±0.1 kcal/mol)

**CN[C@H]1CO[C@@H]([C@](C)(CF)N(C)COC)[C@H]1OC(=O)c1cnns1**

| conformer | shape | relative energy (kcal/mol) |
| --- | --- | --- |
| 1 | C1-N2-C3-C4 67°; O5-C6-C7-C8 47°; C6-C7-C9-F10 -177°; C6-C7-N11-C12 64°; C7-N11-C13-O14 96° | 0.00 |
| 2 | C1-N2-C3-C4 65°; O5-C6-C7-C8 47°; C6-C7-C9-F10 174°; C6-C7-N11-C12 -167°; C7-N11-C13-O14 76° | 0.43 |
| 3 | C1-N2-C3-C4 67°; O5-C6-C7-C8 36°; C6-C7-C9-F10 58°; C6-C7-N11-C12 66°; C7-N11-C13-O14 -68° | 0.89 |
| 4 | C1-N2-C3-C4 67°; O5-C6-C7-C8 165°; C6-C7-C9-F10 97°; C6-C7-N11-C12 -168°; C7-N11-C13-O14 68° | 1.07 |
| 5 | C1-N2-C3-C4 171°; O5-C6-C7-C8 158°; C6-C7-C9-F10 168°; C6-C7-N11-C12 -175°; C7-N11-C13-O14 -91° | 3.45 |

**CN[C@H]1CO[C@H](NN)[C@H]1NCNc1c[nH]nn1**

| conformer | shape | relative energy (kcal/mol) |
| --- | --- | --- |
| 1 | C1-N2-C3-C4 71°; O5-C6-N7-N8 -47°; C6-N7-N8-H27 31°; C6-C9-N10-C11 -156°; C9-N10-C11-N12 -59° | 0.00 |
| 2 | C1-N2-C3-C4 89°; O5-C6-N7-N8 167°; C6-N7-N8-H27 -83°; C6-C9-N10-C11 -166°; C9-N10-C11-N12 175°; hydrogen bond N2-H···N10 2.24 Å | 3.10 |
| 3 | C1-N2-C3-C4 59°; O5-C6-N7-N8 160°; C6-N7-N8-H27 -31°; C6-C9-N10-C11 -103°; C9-N10-C11-N12 53° | 3.52 |
| 4 | C1-N2-C3-C4 70°; O5-C6-N7-N8 52°; C6-N7-N8-H27 86°; C6-C9-N10-C11 -30°; C9-N10-C11-N12 83°; hydrogen bond N12-H···O5 2.13 Å | 4.46 |
| 5 | C1-N2-C3-C4 103°; O5-C6-N7-N8 50°; C6-N7-N8-H27 86°; C6-C9-N10-C11 -69°; C9-N10-C11-N12 -175° | 4.72 |

**CN[C@H]1CO[C@H](NN)[C@@H]1NCNc1c[nH]nn1**

| conformer | shape | relative energy (kcal/mol) |
| --- | --- | --- |
| 1 | C1-N2-C3-C4 67°; O5-C6-N7-N8 -54°; C6-N7-N8-H27 41°; C6-C9-N10-C11 80°; C9-N10-C11-N12 178° | 0.00 |
| 2 | C1-N2-C3-C4 74°; O5-C6-N7-N8 52°; C6-N7-N8-H27 84°; C6-C9-N10-C11 89°; C9-N10-C11-N12 50° | 0.56 |
| 3 | C1-N2-C3-C4 164°; O5-C6-N7-N8 55°; C6-N7-N8-H27 -32°; C6-C9-N10-C11 169°; C9-N10-C11-N12 176° | 1.64 |
| 4 | C1-N2-C3-C4 75°; O5-C6-N7-N8 70°; C6-N7-N8-H27 163°; C6-C9-N10-C11 72°; C9-N10-C11-N12 175° | 4.58 |
| 5 | C1-N2-C3-C4 77°; O5-C6-N7-N8 52°; C6-N7-N8-H27 -33°; C6-C9-N10-C11 94°; C9-N10-C11-N12 75° | 4.92 |

**CN[C@H]1CO[C@@H](NN)[C@H]1NCNc1c[nH]nn1**

| conformer | shape | relative energy (kcal/mol) |
| --- | --- | --- |
| 1 | C1-N2-C3-C4 175°; O5-C6-N7-N8 -54°; C6-N7-N8-H27 -83°; C6-C9-N10-C11 -99°; C9-N10-C11-N12 -62° | 0.00 |
| 2 | C1-N2-C3-C4 76°; O5-C6-N7-N8 -71°; C6-N7-N8-H27 -37°; C6-C9-N10-C11 -132°; C9-N10-C11-N12 78°; hydrogen bond N10-H···N2 2.16 Å | 1.86 |
| 3 | C1-N2-C3-C4 174°; O5-C6-N7-N8 -57°; C6-N7-N8-H27 -84°; C6-C9-N10-C11 -92°; C9-N10-C11-N12 170° | 2.63 |
| 4 | C1-N2-C3-C4 82°; O5-C6-N7-N8 -53°; C6-N7-N8-H27 -85°; C6-C9-N10-C11 -57°; C9-N10-C11-N12 -178°; hydrogen bond N2-H···N10 2.27 Å; hydrogen bond N7-H···N2 2.24 Å | 3.08 |
| 5 | C1-N2-C3-C4 62°; O5-C6-N7-N8 -54°; C6-N7-N8-H27 -84°; C6-C9-N10-C11 -99°; C9-N10-C11-N12 180°; hydrogen bond N10-H···N2 2.19 Å | 3.74 |

**CN[C@H]1CO[C@@H](NN)[C@@H]1NCNc1c[nH]nn1**

| conformer | shape | relative energy (kcal/mol) |
| --- | --- | --- |
| 1 | C1-N2-C3-C4 -49°; O5-C6-N7-N8 50°; C6-N7-N8-H27 -31°; C6-C9-N10-C11 177°; C9-N10-C11-N12 -44° | 0.00 |
| 2 | C1-N2-C3-C4 71°; O5-C6-N7-N8 62°; C6-N7-N8-H27 160°; C6-C9-N10-C11 116°; C9-N10-C11-N12 -60° | 0.75 |
| 3 | C1-N2-C3-C4 67°; O5-C6-N7-N8 -54°; C6-N7-N8-H27 34°; C6-C9-N10-C11 80°; C9-N10-C11-N12 59° | 1.98 |
| 4 | C1-N2-C3-C4 166°; O5-C6-N7-N8 -50°; C6-N7-N8-H27 29°; C6-C9-N10-C11 -45°; C9-N10-C11-N12 -74° | 3.10 |
| 5 | C1-N2-C3-C4 91°; O5-C6-N7-N8 55°; C6-N7-N8-H27 163°; C6-C9-N10-C11 136°; C9-N10-C11-N12 62° | 3.38 |

**CN[C@H]1CO[C@H]1SC(C)C**

| conformer | shape | relative energy (kcal/mol) |
| --- | --- | --- |
| 1 | C1-N2-C3-C4 -178°; O5-C6-S7-C8 -60°; C6-S7-C8-C9 -71° | 0.00 |
| 2 | C1-N2-C3-C4 -180°; O5-C6-S7-C8 -76°; C6-S7-C8-C9 65° | 0.86 |
| 3 | C1-N2-C3-C4 71°; O5-C6-S7-C8 -78°; C6-S7-C8-C9 71° | 2.07 |
| 4 | C1-N2-C3-C4 176°; O5-C6-S7-C8 -73°; C6-S7-C8-C9 -76° | 2.44 |
| 5 | C1-N2-C3-C4 175°; O5-C6-S7-C8 -85°; C6-S7-C8-C9 54° | 2.97 |